# Conformers (calculated, isolated molecules, atoms numbered as in the SMILES, hydrogens last, from a machine-learned potential, ±0.1 kcal/mol)

## COC(=O)C[C@@H](O)CCc1ccccc1

conformer	shape	ΔE (kcal/mol)
1	C1-O2-C3-O4 1°; O2-C3-C5-C6 -152°; C3-C5-C6-O7 -62°; C5-C6-O7-H22 54°; C5-C6-C8-C9 179°; hydrogen bond O7-H···O4 2.03 Å	0.00
2	C1-O2-C3-O4 -1°; O2-C3-C5-C6 165°; C3-C5-C6-O7 61°; C5-C6-O7-H22 -60°; C5-C6-C8-C9 61°; hydrogen bond O7-H···O4 2.05 Å	0.49
3	C1-O2-C3-O4 -2°; O2-C3-C5-C6 161°; C3-C5-C6-O7 63°; C5-C6-O7-H22 -59°; C5-C6-C8-C9 -61°; hydrogen bond O7-H···O4 2.06 Å	0.61
4	C1-O2-C3-O4 -1°; O2-C3-C5-C6 -49°; C3-C5-C6-O7 74°; C5-C6-O7-H22 -52°; C5-C6-C8-C9 -178°	1.37
5	C1-O2-C3-O4 1°; O2-C3-C5-C6 62°; C3-C5-C6-O7 -77°; C5-C6-O7-H22 52°; C5-C6-C8-C9 60°	2.25

## COC(=O)C[C@@H](O)CCl

conformer	shape	ΔE (kcal/mol)
1	C1-O2-C3-O4 -1°; O2-C3-C5-C6 166°; C3-C5-C6-O7 62°; C5-C6-O7-H16 -59°; C5-C6-C8-Cl9 65°; hydrogen bond O7-H···O4 2.04 Å	0.00
2	C1-O2-C3-O4 0°; O2-C3-C5-C6 177°; C3-C5-C6-O7 169°; C5-C6-O7-H16 73°; C5-C6-C8-Cl9 -63°	1.24
3	C1-O2-C3-O4 0°; O2-C3-C5-C6 -177°; C3-C5-C6-O7 169°; C5-C6-O7-H16 175°; C5-C6-C8-Cl9 -178°	1.36
4	C1-O2-C3-O4 -1°; O2-C3-C5-C6 169°; C3-C5-C6-O7 62°; C5-C6-O7-H16 -64°; C5-C6-C8-Cl9 170°; hydrogen bond O7-H···O4 2.08 Å	1.75
5	C1-O2-C3-O4 -1°; O2-C3-C5-C6 -99°; C3-C5-C6-O7 171°; C5-C6-O7-H16 175°; C5-C6-C8-Cl9 180°	2.27

## COC(=O)C[C@@H](O)CF

conformer	shape	ΔE (kcal/mol)
1	C1-O2-C3-O4 -1°; O2-C3-C5-C6 167°; C3-C5-C6-O7 62°; C5-C6-O7-H16 -61°; C5-C6-C8-F9 60°; hydrogen bond O7-H···O4 2.07 Å	0.00
2	C1-O2-C3-O4 1°; O2-C3-C5-C6 -160°; C3-C5-C6-O7 -59°; C5-C6-O7-H16 52°; C5-C6-C8-F9 57°; hydrogen bond O7-H···O4 2.01 Å	0.33
3	C1-O2-C3-O4 -2°; O2-C3-C5-C6 -134°; C3-C5-C6-O7 -57°; C5-C6-O7-H16 42°; C5-C6-C8-F9 -54°; hydrogen bond O7-H···O4 1.95 Å	1.23
4	C1-O2-C3-O4 0°; O2-C3-C5-C6 177°; C3-C5-C6-O7 168°; C5-C6-O7-H16 73°; C5-C6-C8-F9 -62°	1.57

## COC(=O)C[C@@H](O)CON=O

conformer	shape	ΔE (kcal/mol)
1	C1-O2-C3-O4 -1°; O2-C3-C5-C6 165°; C3-C5-C6-O7 62°; C5-C6-O7-H18 -59°; C5-C6-C8-O9 59°; hydrogen bond O7-H···O4 2.05 Å	0.00
2	C1-O2-C3-O4 -1°; O2-C3-C5-C6 169°; C3-C5-C6-O7 62°; C5-C6-O7-H18 -64°; C5-C6-C8-O9 171°; hydrogen bond O7-H···O4 2.09 Å	0.65
3	C1-O2-C3-O4 -2°; O2-C3-C5-C6 166°; C3-C5-C6-O7 63°; C5-C6-O7-H18 -59°; C5-C6-C8-O9 -54°; hydrogen bond O7-H···O4 2.06 Å	0.94
4	C1-O2-C3-O4 2°; O2-C3-C5-C6 -165°; C3-C5-C6-O7 -60°; C5-C6-O7-H18 58°; C5-C6-C8-O9 170°; hydrogen bond O7-H···O4 2.07 Å	1.27
5	C1-O2-C3-O4 0°; O2-C3-C5-C6 -176°; C3-C5-C6-O7 169°; C5-C6-O7-H18 172°; C5-C6-C8-O9 -173°	1.81

## COC(=O)C[C@@H](O)Cc1ccccc1

conformer	shape	ΔE (kcal/mol)
1	C1-O2-C3-O4 -1°; O2-C3-C5-C6 169°; C3-C5-C6-O7 61°; C5-C6-O7-H21 -60°; C5-C6-C8-C9 63°; hydrogen bond O7-H···O4 2.07 Å	0.00
2	C1-O2-C3-O4 -1°; O2-C3-C5-C6 164°; C3-C5-C6-O7 62°; C5-C6-O7-H21 -58°; C5-C6-C8-C9 -52°; hydrogen bond O7-H···O4 2.04 Å	0.42
3	C1-O2-C3-O4 1°; O2-C3-C5-C6 -161°; C3-C5-C6-O7 -63°; C5-C6-O7-H21 58°; C5-C6-C8-C9 56°; hydrogen bond O7-H···O4 2.09 Å	0.47
4	C1-O2-C3-O4 -2°; O2-C3-C5-C6 -143°; C3-C5-C6-O7 -53°; C5-C6-O7-H21 40°; C5-C6-C8-C9 -61°; hydrogen bond O7-H···O4 1.92 Å	0.69
5	C1-O2-C3-O4 -1°; O2-C3-C5-C6 173°; C3-C5-C6-O7 168°; C5-C6-O7-H21 177°; C5-C6-C8-C9 180°	1.48